Computed forces (±0.009 eV/Å), one bond to hydrogen stretched or pressed. Atoms in the order of the SMILES, hydrogens last

molecule	bond	relaxed length (Å)	length (Å)	force on H, away from its neighbour (eV/Å)	energy above the relaxed shape (eV)
C=C(/C=C\CC#N)CO	C3–H12	1.085	1.302	-4.079	0.544
C#CC[C@@H]1C(=O)NC(=O)[C@H]1C(=C)C	N7–H18	1.007	1.209	-4.999	0.617